Computed reaction enthalpies from bond strengths (isolated molecules, 298.15 K, bond dissociation enthalpies in kcal/mol, from a machine-learned potential, ±0.5 kcal/mol)

O=C(O)C1CSC(F)S1 + C (methane) → CC1CSC(F)S1 + O=CO (formic acid); broken C-C in O=C(O)C1CSC(F)S1 82.3, C-H in C (methane) 104.7; formed C-C in CC1CSC(F)S1 83.2, C-H in O=CO (formic acid) 98.4; ΔH 187.0 - 181.6 = 5.4 kcal/mol

NCC1COO1 + C (methane) → CCC1COO1 + N (ammonia); broken C-N in NCC1COO1 86.1, C-H in C (methane) 104.7; formed C-C in CCC1COO1 89.4, N-H in N (ammonia) 107.2; ΔH 190.8 - 196.6 = -5.8 kcal/mol

NCN1C=CCC1 + [H][H] (hydrogen) → CN (methylamine) + C1=CNCC1; broken C-N in NCN1C=CCC1 61.3, H-H in [H][H] (hydrogen) 104.1; formed C-H in CN (methylamine) 92.7, N-H in C1=CNCC1 80.0; ΔH 165.4 - 172.7 = -7.3 kcal/mol

CCCc1ccsn1 + OO (hydrogen peroxide) → CCCO (1-propanol) + Oc1ccsn1; broken C-C in CCCc1ccsn1 103.0, O-O in OO (hydrogen peroxide) 50.1; formed C-O in CCCO (1-propanol) 94.0, C-O in Oc1ccsn1 114.5; ΔH 153.1 - 208.5 = -55.4 kcal/mol